Reaction energies, calculated (gas phase, 298.15 K, ±3 kJ/mol)

reaction: type; heat of reaction (kJ/mol); Gibbs energy of reaction (kJ/mol); log10 K
- O=C(O)CCc1ccc(Cl)cc1 + chlorine (ClCl) ⇌ O=C(O)C(Cl)Cc1ccc(Cl)cc1 + hydrogen chloride (Cl): chlorination of a saturated carbon; -108.8; -106.3; 18.6
- O=C(O)CCc1ccc(Cl)cc1 + nitric acid (O[N+](=O)[O-]) ⇌ O=C(O)CCc1ccc(Cl)cc1[N+](=O)[O-] + water (O): nitration of the aromatic ring with nitric acid; -112.5; -105.2; 18.4
- O=C(O)CCc1ccc(Cl)cc1 + methanol (CO) ⇌ COC(=O)CCc1ccc(Cl)cc1 + water (O): esterification with methanol; -21.2; -15.5; 2.7
- O=C(O)CCc1ccc(Cl)cc1 + chlorine (ClCl) ⇌ O=C(O)CCc1ccc(Cl)c(Cl)c1 + hydrogen chloride (Cl): chlorination of the aromatic ring; -114.7; -111.5; 19.5
- SN1CCN(c2ccccc2)CC1 + chlorine (ClCl) ⇌ SN1CCN(c2ccccc2Cl)CC1 + hydrogen chloride (Cl): chlorination of the aromatic ring; -108.3; -106.1; 18.6
- SN1CCN(c2ccccc2)CC1 + nitric acid (O[N+](=O)[O-]) ⇌ O=[N+]([O-])c1cccc(N2CCN(S)CC2)c1 + water (O): nitration of the aromatic ring with nitric acid; -130.4; -123.9; 21.7
- SN1CCN(c2ccccc2)CC1 + chlorine (ClCl) ⇌ SN1CCN(c2ccccc2)C(Cl)C1 + hydrogen chloride (Cl): chlorination of a saturated carbon; -139.3; -136.6; 23.9
- SN1CCN(c2ccccc2)CC1 + nitric acid (O[N+](=O)[O-]) ⇌ O=[N+]([O-])c1ccccc1N1CCN(S)CC1 + water (O): nitration of the aromatic ring with nitric acid; -107.8; -101.2; 17.7
- NCC(COc1ccccc1)C1CC1 + nitric acid (O[N+](=O)[O-]) ⇌ NCC(COc1ccccc1[N+](=O)[O-])C1CC1 + water (O): nitration of the aromatic ring with nitric acid; -111.2; -104.4; 18.3
- NCC(COc1ccccc1)C1CC1 + methane (C) ⇌ CCOc1ccccc1 + NCCC1CC1: exchange of groups with methane; 19.7; 8.9; -1.6
- NCC(COc1ccccc1)C1CC1 + chlorine (ClCl) ⇌ NCC(COc1cccc(Cl)c1)C1CC1 + hydrogen chloride (Cl): chlorination of the aromatic ring; -123.9; -121.2; 21.2
- NCC(COc1ccccc1)C1CC1 + chlorine (ClCl) ⇌ NC(Cl)C(COc1ccccc1)C1CC1 + hydrogen chloride (Cl): chlorination of a saturated carbon; -144.8; -139.2; 24.4